Calculated conformers (isolated molecules, atoms numbered as in the SMILES, hydrogens last, machine-learned potential, ±0.1 kcal/mol):

c1ccc(NCN([C@@H]2CCOC2)[C@H]2CCc3ncccc3C2)cc1:

| conformer | shape | relative energy (kcal/mol) |
| --- | --- | --- |
| 1 | C3-C4-N5-C6 -157°; C4-N5-C6-N7 -82°; N5-C6-N7-C8 166°; C6-N7-C8-C9 40°; C6-N7-C13-C14 156° | 0.00 |
| 2 | C3-C4-N5-C6 -17°; C4-N5-C6-N7 177°; N5-C6-N7-C8 -52°; C6-N7-C8-C9 -52°; C6-N7-C13-C14 -57° | 0.12 |
| 3 | C3-C4-N5-C6 -16°; C4-N5-C6-N7 180°; N5-C6-N7-C8 -51°; C6-N7-C8-C9 -52°; C6-N7-C13-C14 -55° | 0.16 |
| 4 | C3-C4-N5-C6 70°; C4-N5-C6-N7 72°; N5-C6-N7-C8 102°; C6-N7-C8-C9 -61°; C6-N7-C13-C14 -58° | 0.17 |
| 5 | C3-C4-N5-C6 157°; C4-N5-C6-N7 82°; N5-C6-N7-C8 -179°; C6-N7-C8-C9 175°; C6-N7-C13-C14 -82° | 0.57 |

c1ccc(NCN2CCC[C@@H]3CCC[C@@H]4CCC[C@@H]4[C@H]32)cc1:

| conformer | shape | relative energy (kcal/mol) |
| --- | --- | --- |
| 1 | C3-C4-N5-C6 -165°; C4-N5-C6-N7 173°; N5-C6-N7-C8 80°; C6 on N7 axial; C12 on C11 equatorial; C19 on C20 equatorial | 0.00 |
| 2 | C3-C4-N5-C6 158°; C4-N5-C6-N7 -148°; N5-C6-N7-C8 89°; C6 on N7 axial; C12 on C11 equatorial; C19 on C20 equatorial | 1.03 |
| 3 | C3-C4-N5-C6 -167°; C4-N5-C6-N7 174°; N5-C6-N7-C8 76°; C6 on N7 axial; C12 on C11 equatorial; C19 on C20 equatorial | 2.01 |
| 4 | C3-C4-N5-C6 51°; C4-N5-C6-N7 58°; N5-C6-N7-C8 58°; C6 on N7 axial; C12 on C11 equatorial; C19 on C20 equatorial | 2.46 |
| 5 | C3-C4-N5-C6 165°; C4-N5-C6-N7 -177°; N5-C6-N7-C8 -59°; C6 on N7 axial; C12 on C11 equatorial; C19 on C20 equatorial | 4.26 |

c1ccc(NCN2CCC[C@@H]3CCC[C@H]4CCC[C@@H]4[C@@H]32)cc1:

| conformer | shape | relative energy (kcal/mol) |
| --- | --- | --- |
| 1 | C3-C4-N5-C6 -17°; C4-N5-C6-N7 -171°; N5-C6-N7-C8 -78°; C6 on N7 axial; C12 on C11 axial; C19 on C20 equatorial | 0.00 |
| 2 | C3-C4-N5-C6 33°; C4-N5-C6-N7 79°; N5-C6-N7-C8 -70° | 0.30 |
| 3 | C3-C4-N5-C6 15°; C4-N5-C6-N7 177°; N5-C6-N7-C8 70° | 0.84 |
| 4 | C3-C4-N5-C6 -143°; C4-N5-C6-N7 104°; N5-C6-N7-C8 -78°; C6 on N7 axial; C12 on C11 axial; C19 on C20 equatorial | 0.94 |
| 5 | C3-C4-N5-C6 -162°; C4-N5-C6-N7 54°; N5-C6-N7-C8 -170°; C6 on N7 equatorial; C12 on C11 equatorial; C19 on C20 axial | 1.08 |

c1ccc(NCN2CCC[C@@H]3CCC[C@H]4CCC[C@@H]4[C@H]32)cc1:

| conformer | shape | relative energy (kcal/mol) |
| --- | --- | --- |
| 1 | C3-C4-N5-C6 -167°; C4-N5-C6-N7 174°; N5-C6-N7-C8 76°; C6 on N7 axial; C12 on C11 equatorial; C19 on C20 equatorial | 0.00 |
| 2 | C3-C4-N5-C6 -164°; C4-N5-C6-N7 173°; N5-C6-N7-C8 82°; C6 on N7 axial; C12 on C11 equatorial; C19 on C20 equatorial | 1.24 |
| 3 | C3-C4-N5-C6 9°; C4-N5-C6-N7 59°; N5-C6-N7-C8 46°; C6 on N7 axial; C12 on C11 equatorial; C19 on C20 equatorial | 1.49 |
| 4 | C3-C4-N5-C6 -22°; C4-N5-C6-N7 -169°; N5-C6-N7-C8 -66°; C6 on N7 axial; C12 on C11 equatorial; C19 on C20 equatorial | 3.21 |
| 5 | C3-C4-N5-C6 7°; C4-N5-C6-N7 58°; N5-C6-N7-C8 50°; C6 on N7 axial; C12 on C11 equatorial; C19 on C20 equatorial | 3.74 |

c1ccc(NCN2CCCCC2)nc1:

| conformer | shape | relative energy (kcal/mol) |
| --- | --- | --- |
| 1 | C3-C4-N5-C6 10°; C4-N5-C6-N7 62°; N5-C6-N7-C8 -173°; C6 on N7 equatorial | 0.00 |
| 2 | C3-C4-N5-C6 15°; C4-N5-C6-N7 59°; N5-C6-N7-C8 -173°; C6 on N7 equatorial | 0.01 |
| 3 | C3-C4-N5-C6 -167°; C4-N5-C6-N7 -179°; N5-C6-N7-C8 -162°; C6 on N7 equatorial | 1.05 |
| 4 | C3-C4-N5-C6 28°; C4-N5-C6-N7 93°; N5-C6-N7-C8 -70°; C6 on N7 equatorial | 1.09 |
| 5 | C3-C4-N5-C6 -160°; C4-N5-C6-N7 70°; N5-C6-N7-C8 -163°; C6 on N7 equatorial | 1.62 |

c1ccc(NCNN[C@@H]2CCCS[C@@H]2CCCc2nnc[nH]2)nc1:

| conformer | shape | relative energy (kcal/mol) |
| --- | --- | --- |
| 1 | C3-C4-N5-C6 26°; C4-N5-C6-N7 67°; N5-C6-N7-N8 75°; C6-N7-N8-C9 -132°; N7-N8-C9-C10 -53°; N8 on C9 axial; C15 on C14 equatorial; hydrogen bond N22-H···N23 2.04 Å | 0.00 |
| 2 | C3-C4-N5-C6 -18°; C4-N5-C6-N7 83°; N5-C6-N7-N8 80°; C6-N7-N8-C9 -157°; N7-N8-C9-C10 -141°; N8 on C9 axial; C15 on C14 equatorial | 7.12 |
| 3 | C3-C4-N5-C6 -25°; C4-N5-C6-N7 85°; N5-C6-N7-N8 69°; C6-N7-N8-C9 -171°; N7-N8-C9-C10 176° | 9.22 |
| 4 | C3-C4-N5-C6 27°; C4-N5-C6-N7 166°; N5-C6-N7-N8 -62°; C6-N7-N8-C9 -81°; N7-N8-C9-C10 -60°; N8 on C9 axial; C15 on C14 equatorial | 9.82 |
| 5 | C3-C4-N5-C6 -166°; C4-N5-C6-N7 -177°; N5-C6-N7-N8 -57°; C6-N7-N8-C9 172°; N7-N8-C9-C10 -155°; N8 on C9 axial; C15 on C14 equatorial | 12.45 |